Conformers of OCCc1ccnc(C(F)F)c1 (calculated, gas phase, atoms numbered as in the SMILES, hydrogens last, from a machine-learned potential, ±0.1 kcal/mol)

conformer	shape	ΔE (kcal/mol)
1	H13-O1-C2-C3 67°; O1-C2-C3-C4 -63°; C2-C3-C4-C5 95°; N7-C8-C9-F10 -117°	0.00
2	H13-O1-C2-C3 -65°; O1-C2-C3-C4 64°; C2-C3-C4-C5 84°; N7-C8-C9-F10 -115°	0.08
3	H13-O1-C2-C3 -173°; O1-C2-C3-C4 68°; C2-C3-C4-C5 -77°; N7-C8-C9-F10 -122°	0.46
4	H13-O1-C2-C3 180°; O1-C2-C3-C4 180°; C2-C3-C4-C5 92°; N7-C8-C9-F10 -119°	0.75
5	H13-O1-C2-C3 169°; O1-C2-C3-C4 -67°; C2-C3-C4-C5 -98°; N7-C8-C9-F10 113°	0.80